## Reaction energies, computed (isolated molecules, 298.15 K, ±3 kJ/mol)

{"reaction": "CC(=O)NC1CCCC(C(C)=O)N1 + water, O = CC(=O)NC1CCCC(C(C)(O)O)N1", "heat_of_reaction_kj_per_mol": -35, "delta_g_kj_per_mol": 14}
{"reaction": "CC(=O)NC1CCCC(C(C)=O)N1 + chlorine, ClCl = CC(=O)NC1(Cl)CCCC(C(C)=O)N1 + hydrogen chloride, Cl", "heat_of_reaction_kj_per_mol": -135, "delta_g_kj_per_mol": -134}
{"reaction": "CC(=O)NC1CCCC(C(C)=O)N1 + chlorine, ClCl = CC(=O)NC1CCC(Cl)C(C(C)=O)N1 + hydrogen chloride, Cl", "heat_of_reaction_kj_per_mol": -123, "delta_g_kj_per_mol": -121}
{"reaction": "CC(=O)NC1CCCC(C(C)=O)N1 + hydrogen, [H][H] = CC(=O)NC1CCCC(C(C)O)N1", "heat_of_reaction_kj_per_mol": -60, "delta_g_kj_per_mol": -25}
{"reaction": "COc1ccc(CN(C)C(=O)CS)cc1 + chlorine, ClCl = COc1ccc(CN(C)C(=O)CS)c(Cl)c1 + hydrogen chloride, Cl", "heat_of_reaction_kj_per_mol": -124, "delta_g_kj_per_mol": -121}
{"reaction": "COc1ccc(CN(C)C(=O)CS)cc1 + methane, C = CN(C)C(=O)CS + COc1ccc(C)cc1", "heat_of_reaction_kj_per_mol": 22, "delta_g_kj_per_mol": 5}
{"reaction": "COc1ccc(CN(C)C(=O)CS)cc1 + nitric acid, O[N+](=O)[O-] = COc1ccc(CN(C)C(=O)CS)cc1[N+](=O)[O-] + water, O", "heat_of_reaction_kj_per_mol": -106, "delta_g_kj_per_mol": -97}
{"reaction": "COc1ccc(CN(C)C(=O)CS)cc1 + chlorine, ClCl = COc1ccc(CN(CCl)C(=O)CS)cc1 + hydrogen chloride, Cl", "heat_of_reaction_kj_per_mol": -131, "delta_g_kj_per_mol": -127}
{"reaction": "O=CCCCCCC1CC1 + hydrogen, [H][H] = CCCCCCCCC=O", "heat_of_reaction_kj_per_mol": -148, "delta_g_kj_per_mol": -116}
{"reaction": "O=CCCCCCC1CC1 + chlorine, ClCl = O=CCCC(Cl)CCC1CC1 + hydrogen chloride, Cl", "heat_of_reaction_kj_per_mol": -133, "delta_g_kj_per_mol": -130}
{"reaction": "O=CCCCCCC1CC1 + hydrogen, [H][H] = OCCCCCCC1CC1", "heat_of_reaction_kj_per_mol": -68, "delta_g_kj_per_mol": -32}
{"reaction": "O=CCCCCCC1CC1 + methane, C = acetaldehyde, CC=O + CCCCCC1CC1", "heat_of_reaction_kj_per_mol": 11, "delta_g_kj_per_mol": 1}
{"reaction": "NCCC(Cl)Cc1ccccc1 + chlorine, ClCl = NC(Cl)CC(Cl)Cc1ccccc1 + hydrogen chloride, Cl", "heat_of_reaction_kj_per_mol": -151, "delta_g_kj_per_mol": -147}
{"reaction": "NCCC(Cl)Cc1ccccc1 + chlorine, ClCl = NCCC(Cl)Cc1cccc(Cl)c1 + hydrogen chloride, Cl", "heat_of_reaction_kj_per_mol": -124, "delta_g_kj_per_mol": -120}
{"reaction": "NCCC(Cl)Cc1ccccc1 + nitric acid, O[N+](=O)[O-] = NCCC(Cl)Cc1ccc([N+](=O)[O-])cc1 + water, O", "heat_of_reaction_kj_per_mol": -128, "delta_g_kj_per_mol": -122}
{"reaction": "NCCC(Cl)Cc1ccccc1 + methane, C = CCC(Cl)Cc1ccccc1 + methylamine, CN", "heat_of_reaction_kj_per_mol": 21, "delta_g_kj_per_mol": 12}
{"reaction": "N#CC1COC(C#N)C1 + methane, C = hydrogen cyanide, C#N + CC1COC(C#N)C1", "heat_of_reaction_kj_per_mol": 25, "delta_g_kj_per_mol": 23}
{"reaction": "N#CC1COC(C#N)C1 + chlorine, ClCl = N#CC1CC(C#N)C(Cl)O1 + hydrogen chloride, Cl", "heat_of_reaction_kj_per_mol": -130, "delta_g_kj_per_mol": -126}
{"reaction": "N#CC1COC(C#N)C1 + chlorine, ClCl = N#CC1COC(C#N)C1Cl + hydrogen chloride, Cl", "heat_of_reaction_kj_per_mol": -106, "delta_g_kj_per_mol": -102}
{"reaction": "N#CC1COC(C#N)C1 + methane, C = hydrogen cyanide, C#N + CC1CC(C#N)CO1", "heat_of_reaction_kj_per_mol": 9, "delta_g_kj_per_mol": 9}
{"reaction": "trifluoromethoxycyclopropane, FC(F)(F)OC1CC1 + hydrogen, [H][H] = CC(C)OC(F)(F)F", "heat_of_reaction_kj_per_mol": -176, "delta_g_kj_per_mol": -143}
{"reaction": "trifluoromethoxycyclopropane, FC(F)(F)OC1CC1 + chlorine, ClCl = FC(F)(F)OC1(Cl)CC1 + hydrogen chloride, Cl", "heat_of_reaction_kj_per_mol": -109, "delta_g_kj_per_mol": -105}
{"reaction": "trifluoromethoxycyclopropane, FC(F)(F)OC1CC1 + chlorine, ClCl = FC(F)(F)OC1CC1Cl + hydrogen chloride, Cl", "heat_of_reaction_kj_per_mol": -111, "delta_g_kj_per_mol": -109}
{"reaction": "trifluoromethoxycyclopropane, FC(F)(F)OC1CC1 + hydrogen, [H][H] = CCCOC(F)(F)F", "heat_of_reaction_kj_per_mol": -161, "delta_g_kj_per_mol": -129}